## Molecules in contact (calculated, isolated molecules, best geometry found, against the relaxed molecules far apart, ±0.004 eV)

pair: interaction energy (eV)
c1ccoc1 with FF: -0.058
c1ccsc1 with CP: -0.141
C=CCN=C with CN: -0.192
S with NC=O: -0.232
O=[N+]([O-])CCCl with CNC: -0.312
C[C@@H](C=O)C[SiH3] with CC(=O)O: -0.383
c1cnc[nH]1 with NC(N)=O: -0.417
NCCO[SiH2]O with O=c1cccc[nH]1: -0.663

11
c1ccoc1 and FF, interaction energy -0.058 eV
C 0.667 1.113 0.219
C -0.593 0.681 0.748
C -0.458 -0.643 1.001
O 0.788 -1.071 0.670
C 1.457 0.013 0.195
H 0.941 2.102 -0.100
H -1.473 1.275 0.918
H -1.121 -1.389 1.398
H 2.470 -0.160 -0.115
F -1.276 -0.742 -1.795
F -1.402 -1.179 -3.139

16
c1ccsc1 and CP, interaction energy -0.141 eV
C -1.508 -0.703 0.641
C -2.010 -0.223 -0.600
C -1.965 1.140 -0.687
S -1.316 1.841 0.732
C -1.097 0.310 1.461
H -1.445 -1.746 0.908
H -2.384 -0.857 -1.388
H -2.277 1.765 -1.506
H -0.677 0.235 2.450
C 1.812 0.055 -0.890
P 2.116 -1.199 0.430
H 0.751 0.298 -0.899
H 2.388 0.966 -0.758
H 2.062 -0.389 -1.852
H 3.529 -1.156 0.414
H 2.020 -0.336 1.544

19
C=CCN=C and CN, interaction energy -0.192 eV
C -1.516 2.638 -0.047
C -0.993 1.417 -0.138
C 0.377 1.156 -0.684
N 1.195 0.474 0.313
C 2.262 1.057 0.670
H -2.511 2.796 0.342
H -0.963 3.512 -0.366
H -1.547 0.543 0.184
H 0.838 2.094 -1.016
H 0.299 0.485 -1.543
H 2.577 2.020 0.259
H 2.896 0.590 1.415
C -0.322 -3.055 -0.336
N -0.804 -1.995 0.545
H 0.099 -2.605 -1.234
H 0.443 -3.703 0.102
H -1.158 -3.680 -0.647
H -0.048 -1.356 0.763
H -1.125 -2.388 1.419